# Calculated proton affinities (gas phase, 298.15 K, machine-learned potential, ±1.9 kJ/mol)

## C=CCCC(N)CC

ion formed	atom	proton affinity (kJ/mol)
C=CCCC([NH3+])CC	N	951.2

## CC(C)(Cl)CC#N

ion formed	atom	proton affinity (kJ/mol)
CC(C)(Cl)CC#[NH+]	N	791.4

## O=P(O)(O)OCC(O)F

ion formed	atom	proton affinity (kJ/mol)
OC(F)COP(O)(O)=[OH+]	O	863.6
O=P(O)([OH2+])OCC(O)F	O	749.8
O=P(O)(O)[OH+]CC(O)F	O	747.5